## Electron affinities of radicals, calculated (isolated molecules, 298.15 K, ±0.4 kcal/mol)

| radical | anion | electron affinity (kcal/mol) |
| --- | --- | --- |
| CC([NH])CC=O | CC([NH-])CC=O | 29.9 |
| CC[C](CC=O)S(C)=O | CC[C-](CC=O)S(C)=O | 39.9 |
| CC[C](CC=O)C(N)=O | CC[C-](CC=O)C(N)=O | 41.3 |
| CCC(C)[CH]C=O | CCC(C)[CH-]C=O | 42.3 |
| CC([SiH3])[CH]C=O | CC([SiH3])[CH-]C=O | 43.6 |
| CCC([SiH3])[CH]C=O | CCC([SiH3])[CH-]C=O | 44.2 |
| CC(N)[CH]C=O | CC(N)[CH-]C=O | 45.3 |
| [CH2]S(=O)C(CC)CC=O | [CH2-]S(=O)C(CC)CC=O | 46.3 |
| CC(S)[CH]C=O | CC(S)[CH-]C=O | 49.6 |
| CN(C)CC(O)[CH]C=O | CN(C)CC(O)[CH-]C=O | 50.2 |
| CC(F)[CH]C=O | CC(F)[CH-]C=O | 50.7 |
| CC(O)[CH]C=O | CC(O)[CH-]C=O | 51.6 |
| CN(C)CC([O])CC=O | CN(C)CC([O-])CC=O | 53.0 |
| CC([O])CC=O | CC([O-])CC=O | 55.0 |
| CC([S])CC=O | CC([S-])CC=O | 56.8 |
| CCC([CH]C=O)C(N)=O | CCC([CH-]C=O)C(N)=O | 56.9 |
| CCC([CH]C=O)S(C)=O | CCC([CH-]C=O)S(C)=O | 57.4 |
| CCC(CC=O)C([NH])=O | CCC(CC=O)C([NH-])=O | 73.1 |